# Tautomeric equilibria (computed, isolated molecules, 298.15 K, machine-learned potential, ±1.6 kJ/mol)

tautomer A	tautomer B	ΔH (A to B) (kJ/mol)	ΔG (A to B) (kJ/mol)
N#CCC1C=C(O)N1	N#CCC1CC(=O)N1	-126	-127
N#CCC1CC(O)=N1	N#CCC1CC(=O)N1	-60	-61
CCc1c[nH]ccc1=S	CCc1cnccc1S	-23	-25
CCC1C=NC=CC1=S	CCc1cnccc1S	-108	-108
CSCCC=S	CSCC=CS	-10	-14
N=C(O)C=CCCO	NC(=O)C=CCCO	-52	-49
OC(O)=CC=CCBr	O=C(O)CC=CCBr	-82	-82
C=CCSCOC(=C)O	C=CCSCOC(C)=O	-106	-109
CC(C=C(O)O)[N+](=O)[O-]	CC(CC(=O)O)[N+](=O)[O-]	-85	-88
CC(CC(=O)O)=[N+]([O-])O	CC(CC(=O)O)[N+](=O)[O-]	-51	-47
CC(C=C(O)O)=[N+]([O-])O	CC(CC(=O)O)[N+](=O)[O-]	-92	-94
CN=CC(=N)O	CN=CC(N)=O	-44	-47